Reaction thermochemistry (computed, gas phase, 298.15 K, machine-learned potential, ±0.7 kcal/mol):

reaction: reaction enthalpy (kcal/mol); Gibbs energy of reaction (kcal/mol)
COC(=O)COC(=O)CSC + methane, C ⇌ CCOC(=O)CSC + methyl formate, COC=O: 6.0; 3.4
COC(=O)COC(=O)CSC + water, O ⇌ COC(=O)CO + CSCC(=O)O: 1.9; -0.4
COC(=O)COC(=O)CSC + hydrogen peroxide, OO ⇌ COC(=O)COC(=O)CS(C)=O + water, O: -51.7; -50.1
COC(=O)COC(=O)CSC + chlorine, ClCl ⇌ COC(=O)C(Cl)OC(=O)CSC + hydrogen chloride, Cl: -24.5; -24.1
COC(=O)COC(=O)CSC + methane, C ⇌ COC(=O)CSC + methyl acetate, COC(C)=O: 1.9; -1.7
COC(=O)COC(=O)CSC + chlorine, ClCl ⇌ COC(=O)COC(=O)C(Cl)SC + hydrogen chloride, Cl: -24.4; -23.7
COC(=O)COC(=O)CSC + water, O ⇌ methanol, CO + CSCC(=O)OCC(=O)O: 5.5; 3.9